# Deprotonation enthalpy by substituent (computed, isolated molecules, 298.15 K, from a machine-learned potential, ±2 kJ/mol)

substituent: molecule, product, deprotonation enthalpy (kJ/mol)
nitro: COCC(C)C[N+](=O)[O-], COCC(C)[CH-][N+](=O)[O-], 1479
formyl: COCC(C)CC=O, COCC(C)[CH-]C=O, 1510
acetyl: COCC(C)CC(C)=O, COCC(C)[CH-]C(C)=O, 1520
methylsulfonyl: COCC(C)CS(C)(=O)=O, COCC(C)[CH-]S(C)(=O)=O, 1529
carboxy: COCC(C)CC(=O)O, COCC(C)[CH-]C(=O)O, 1529
methoxycarbonyl: COCC(C)CC(=O)OC, COCC(C)[CH-]C(=O)OC, 1540
carbamoyl: COCC(C)CC(N)=O, COCC(C)[CH-]C(N)=O, 1556
cyano: COCC(C)CC#N, COCC(C)[CH-]C#N, 1559